Calculated reaction enthalpies from bond strengths (isolated molecules, 298.15 K, bond dissociation enthalpies in kcal/mol, from a machine-learned potential, ±0.5 kcal/mol)

CCCC(N)COC + bromine, BrBr → hydrogen bromide, Br + COCC(N)CC(C)Br
Broken: H-C in CCCC(N)COC 97.8, Br-Br in bromine, BrBr 46.0
Formed: H-Br in hydrogen bromide, Br 87.2, C-Br in COCC(N)CC(C)Br 71.7
ΔH = 143.8 - 158.9 = -15.1 kcal/mol

CN(C)CCCS + bromine, BrBr → SCBr + CN(C)CCBr
Broken: C-C in CN(C)CCCS 84.0, Br-Br in bromine, BrBr 46.0
Formed: C-Br in SCBr 62.3, C-Br in CN(C)CCBr 70.4
ΔH = 130.0 - 132.7 = -2.7 kcal/mol

O=CCCC(=O)O + water, O → O=CCO + acetic acid, CC(=O)O
Broken: C-C in O=CCCC(=O)O 80.2, O-H in water, O 118.6
Formed: C-O in O=CCO 88.3, C-H in acetic acid, CC(=O)O 98.6
ΔH = 198.8 - 186.9 = 11.9 kcal/mol

CC(C)CS + methane, C → CCC(C)C + hydrogen sulfide, S
Broken: C-S in CC(C)CS 75.0, C-H in methane, C 104.7
Formed: C-C in CCC(C)C 89.2, S-H in hydrogen sulfide, S 90.9
ΔH = 179.7 - 180.1 = -0.4 kcal/mol

CC(C)CC(=O)OCO + hydrogen peroxide, OO → CC(C)CC(=O)OO + OCO
Broken: O-C in CC(C)CC(=O)OCO 92.9, O-O in hydrogen peroxide, OO 50.1
Formed: O-O in CC(C)CC(=O)OO 46.2, C-O in OCO 98.7
ΔH = 143.0 - 144.9 = -1.9 kcal/mol